# Conformers, calculated (isolated molecules, atoms numbered as in the SMILES, hydrogens last, ±0.1 kcal/mol)

## C=C[C@H](CC(=O)O)N/C=C\OC(F)(F)F

conformer: shape | ΔE (kcal/mol)
- 1: C1-C2-C3-C4 0°; C2-C3-C4-C5 175°; C3-C4-C5-O6 -7°; C4-C5-O7-H22 -179°; C2-C3-N8-C9 62° | 0.00
- 2: C1-C2-C3-C4 -115°; C2-C3-C4-C5 -64°; C3-C4-C5-O6 -10°; C4-C5-O7-H22 178°; C2-C3-N8-C9 -69°; hydrogen bond N8-H···O6 2.22 Å | 0.58
- 3: C1-C2-C3-C4 -116°; C2-C3-C4-C5 -64°; C3-C4-C5-O6 -9°; C4-C5-O7-H22 178°; C2-C3-N8-C9 -69°; hydrogen bond N8-H···O6 2.23 Å | 0.95
- 4: C1-C2-C3-C4 118°; C2-C3-C4-C5 66°; C3-C4-C5-O6 14°; C4-C5-O7-H22 -178°; C2-C3-N8-C9 -72° | 1.46
- 5: C1-C2-C3-C4 3°; C2-C3-C4-C5 71°; C3-C4-C5-O6 41°; C4-C5-O7-H22 -178°; C2-C3-N8-C9 -164° | 1.73

## C=C[C@H](CC(=O)O)N/C=C/S

- 1: C1-C2-C3-C4 -13°; C2-C3-C4-C5 -63°; C3-C4-C5-O6 -37°; C4-C5-O7-H18 177°; C2-C3-N8-C9 -72°; hydrogen bond N8-H···O6 2.13 Å | 0.00
- 2: C1-C2-C3-C4 -117°; C2-C3-C4-C5 -64°; C3-C4-C5-O6 -13°; C4-C5-O7-H18 178°; C2-C3-N8-C9 -72°; hydrogen bond N8-H···O6 2.22 Å | 0.11
- 3: C1-C2-C3-C4 -103°; C2-C3-C4-C5 178°; C3-C4-C5-O6 71°; C4-C5-O7-H18 178°; C2-C3-N8-C9 -77°; hydrogen bond N8-H···O6 2.14 Å | 0.18
- 4: C1-C2-C3-C4 -115°; C2-C3-C4-C5 176°; C3-C4-C5-O6 9°; C4-C5-O7-H18 -179°; C2-C3-N8-C9 -60°; hydrogen bond N8-H···O6 2.19 Å | 2.10

## C=C[C@H](CC(=O)O)N/C=C\S

- 1: C1-C2-C3-C4 -116°; C2-C3-C4-C5 -65°; C3-C4-C5-O6 -7°; C4-C5-O7-H18 179°; C2-C3-N8-C9 -73°; hydrogen bond N8-H···O6 2.27 Å | 0.00
- 2: C1-C2-C3-C4 -1°; C2-C3-C4-C5 173°; C3-C4-C5-O6 -11°; C4-C5-O7-H18 179°; C2-C3-N8-C9 62° | 0.09
- 3: C1-C2-C3-C4 -119°; C2-C3-C4-C5 -178°; C3-C4-C5-O6 121°; C4-C5-O7-H18 179°; C2-C3-N8-C9 -67° | 0.65
- 4: C1-C2-C3-C4 -115°; C2-C3-C4-C5 173°; C3-C4-C5-O6 -90°; C4-C5-O7-H18 -176°; C2-C3-N8-C9 -65° | 0.92
- 5: C1-C2-C3-C4 -11°; C2-C3-C4-C5 -63°; C3-C4-C5-O6 -23°; C4-C5-O7-H18 177°; C2-C3-N8-C9 -153°; hydrogen bond N8-H···O6 2.26 Å | 1.12

## C=C[C@H](CC(=O)O)N/C=C/c1ccc(Cl)cc1

- 1: C1-C2-C3-C4 -113°; C2-C3-C4-C5 -64°; C3-C4-C5-O6 -18°; C4-C5-O7-H24 177°; C2-C3-N8-C9 -71°; hydrogen bond N8-H···O6 2.16 Å | 0.00
- 2: C1-C2-C3-C4 114°; C2-C3-C4-C5 175°; C3-C4-C5-O6 78°; C4-C5-O7-H24 177°; C2-C3-N8-C9 -83°; hydrogen bond N8-H···O6 2.21 Å | 0.13
- 3: C1-C2-C3-C4 -1°; C2-C3-C4-C5 175°; C3-C4-C5-O6 -5°; C4-C5-O7-H24 180°; C2-C3-N8-C9 64° | 0.28
- 4: C1-C2-C3-C4 1°; C2-C3-C4-C5 75°; C3-C4-C5-O6 42°; C4-C5-O7-H24 -178°; C2-C3-N8-C9 -165° | 0.69
- 5: C1-C2-C3-C4 -14°; C2-C3-C4-C5 171°; C3-C4-C5-O6 -6°; C4-C5-O7-H24 179°; C2-C3-N8-C9 66° | 1.33

## C=C[C@H](CC(=O)O)N/C=C\c1ccc(Cl)cc1

- 1: C1-C2-C3-C4 -10°; C2-C3-C4-C5 -63°; C3-C4-C5-O6 -28°; C4-C5-O7-H24 177°; C2-C3-N8-C9 -158°; hydrogen bond N8-H···O6 2.19 Å | 0.00
- 2: C1-C2-C3-C4 -11°; C2-C3-C4-C5 -61°; C3-C4-C5-O6 -35°; C4-C5-O7-H24 178°; C2-C3-N8-C9 -155° | 0.20
- 3: C1-C2-C3-C4 -115°; C2-C3-C4-C5 173°; C3-C4-C5-O6 -92°; C4-C5-O7-H24 -177°; C2-C3-N8-C9 -69° | 0.20
- 4: C1-C2-C3-C4 -111°; C2-C3-C4-C5 69°; C3-C4-C5-O6 30°; C4-C5-O7-H24 -178°; C2-C3-N8-C9 -64° | 0.49
- 5: C1-C2-C3-C4 -124°; C2-C3-C4-C5 -64°; C3-C4-C5-O6 -13°; C4-C5-O7-H24 178°; C2-C3-N8-C9 -64°; hydrogen bond N8-H···O6 2.17 Å | 0.89

## C=C[C@H](CC(=O)O)N/C=C\c1ccc(F)cc1

- 1: C1-C2-C3-C4 -118°; C2-C3-C4-C5 -64°; C3-C4-C5-O6 -15°; C4-C5-O7-H24 178°; C2-C3-N8-C9 -70°; hydrogen bond N8-H···O6 2.20 Å | 0.00
- 2: C1-C2-C3-C4 -115°; C2-C3-C4-C5 174°; C3-C4-C5-O6 2°; C4-C5-O7-H24 -180°; C2-C3-N8-C9 -59°; hydrogen bond N8-H···O6 2.29 Å | 0.49
- 3: C1-C2-C3-C4 136°; C2-C3-C4-C5 -65°; C3-C4-C5-O6 -18°; C4-C5-O7-H24 177°; C2-C3-N8-C9 -158°; hydrogen bond N8-H···O6 2.21 Å | 0.96
- 4: C1-C2-C3-C4 -11°; C2-C3-C4-C5 -63°; C3-C4-C5-O6 -25°; C4-C5-O7-H24 177°; C2-C3-N8-C9 -159°; hydrogen bond N8-H···O6 2.20 Å | 1.03
- 5: C1-C2-C3-C4 -106°; C2-C3-C4-C5 -63°; C3-C4-C5-O6 -7°; C4-C5-O7-H24 178°; C2-C3-N8-C9 -162°; hydrogen bond N8-H···O6 2.27 Å | 1.04